Heats of reaction, calculated (isolated molecules, 298.15 K, ±3 kJ/mol):

| reaction | ΔH (kJ/mol) |
| --- | --- |
| CC(C)(C)c1cc([N+](=O)[O-])cnc1O[N+](=O)[O-] + O ⇌ CC(C)(C)c1cccnc1O[N+](=O)[O-] + O[N+](=O)[O-] | 115 |
| CC(C)C + Cc1ncccc1C(N)=O ⇌ CC(C)(C)c1ncccc1C(N)=O + C | -1 |
| CC(C)(C)c1nccc([N+](=O)[O-])c1F + O ⇌ CC(C)(C)c1ncccc1F + O[N+](=O)[O-] | 90 |
| CC(C)(C)c1nc([N+](=O)[O-])ccc1N + O ⇌ CC(C)(C)c1ncccc1N + O[N+](=O)[O-] | 132 |
| CC(C)C + Cc1ncccc1S ⇌ CC(C)(C)c1ncccc1S + C | 1 |
| CC(C)c1ccc(Cl)cn1 + Cl ⇌ CC(C)c1ccccn1 + ClCl | 120 |
| CC(CCl)c1cccnc1 + Cl ⇌ CC(C)c1cccnc1 + ClCl | 119 |
| CC(C)c1c([N+](=O)[O-])ccnc1CCO + O ⇌ CC(C)c1cccnc1CCO + O[N+](=O)[O-] | 99 |